Calculated positions (nm), relaxed positions (nm), forces (kJ/mol/nm, ±9) and work on the way back, half of force times distance (kJ/mol), distorted molecules. Atoms in the order of the SMILES, hydrogens last

**CO[C@@](O)(CC#N)CCC#N**

{"atoms": ["C", "O", "C", "O", "C", "C", "N", "C", "C", "C", "N", "H", "H", "H", "H", "H", "H", "H", "H", "H", "H"],
 "positions": [[-0.0933, -0.2041, -0.0177], [0.0106, -0.117, -0.0597], [0.0571, -0.0249, 0.0285], [0.1069, -0.0825, 0.1413], [0.1689, 0.0486, -0.0483], [0.2827, -0.0394, -0.0672], [0.3721, -0.1177, -0.0774], [-0.0477, 0.0726, 0.0743], [-0.122, 0.1387, -0.0449], [-0.2369, 0.2197, 0.0056], [-0.3233, 0.2809, 0.0436], [-0.1879, -0.153, -0.0053], [-0.1004, -0.2839, -0.0894], [-0.0648, -0.2465, 0.081], [0.1803, -0.139, 0.1235], [0.1344, 0.0817, -0.1442], [0.2038, 0.1357, 0.0094], [-0.1201, 0.0139, 0.1347], [-0.0043, 0.1483, 0.1364], [-0.0535, 0.2074, -0.0933], [-0.1637, 0.062, -0.1122]],
 "relaxed_positions": [[-0.0914, -0.2055, -0.0171], [0.0111, -0.1194, -0.0652], [0.058, -0.0243, 0.027], [0.1066, -0.0838, 0.1438], [0.1701, 0.049, -0.0482], [0.2841, -0.04, -0.0679], [0.3729, -0.1136, -0.076], [-0.0508, 0.0717, 0.0733], [-0.1229, 0.1394, -0.0431], [-0.235, 0.2204, 0.004], [-0.3232, 0.284, 0.0435], [-0.1869, -0.1534, -0.0093], [-0.1004, -0.2851, -0.0903], [-0.0652, -0.2475, 0.0798], [0.1806, -0.141, 0.1204], [0.1341, 0.0826, -0.1453], [0.2027, 0.1352, 0.0097], [-0.1219, 0.0154, 0.1336], [-0.006, 0.1459, 0.1392], [-0.0557, 0.2047, -0.0988], [-0.1605, 0.0649, -0.113]],
 "forces": [[728.0, -107.0, 1488.0], [-649.0, -1033.0, -1694.0], [777.0, 1060.0, -284.0], [-478.0, 181.0, 1822.0], [341.0, 371.0, 582.0], [2830.0, -2625.0, -446.0], [-2635.0, 2359.0, 346.0], [-1550.0, -398.0, -288.0], [-691.0, -25.0, 1070.0], [3498.0, -2406.0, -1572.0], [-2853.0, 2000.0, 1279.0], [-267.0, 139.0, -184.0], [-32.0, -76.0, -304.0], [-306.0, 87.0, -567.0], [788.0, -577.0, -444.0], [-222.0, 164.0, -456.0], [-222.0, -262.0, -144.0], [369.0, 488.0, -187.0], [214.0, 295.0, 403.0], [-85.0, -70.0, -474.0], [448.0, 436.0, 54.0]],
 "work": [[1.2], [5.7], [0.9], [2.2], [0.3], [2.9], [4.0], [2.7], [1.3], [3.7], [2.9], [0.2], [0.2], [0.4], [1.4], [0.4], [0.2], [0.1], [0.0], [1.5], [1.3]]}

Sum of the work: 33.6 kJ/mol. Energy above the relaxed shape: 33.0 kJ/mol

**C=C[C@@H](CO)N/C=C\c1ccc(OC)cc1**

{"atoms": ["C", "C", "C", "C", "O", "N", "C", "C", "C", "C", "C", "C", "O", "C", "C", "C", "H", "H", "H", "H", "H", "H", "H", "H", "H", "H", "H", "H", "H", "H", "H", "H", "H"],
 "positions": [[0.0113, -0.418, 0.1666], [0.0206, -0.3321, 0.0652], [0.1482, -0.2656, 0.0233], [0.1879, -0.3034, -0.1187], [0.3092, -0.2422, -0.156], [0.1406, -0.1192, 0.0285], [0.1392, -0.0616, 0.1555], [0.0761, 0.0511, 0.1925], [-0.0093, 0.135, 0.1078], [-0.122, 0.1975, 0.1636], [-0.2063, 0.2762, 0.0875], [-0.18, 0.2959, -0.0484], [-0.2688, 0.3745, -0.115], [-0.2437, 0.3968, -0.2522], [-0.0679, 0.2372, -0.1057], [0.0234, 0.1547, -0.0309], [0.0982, -0.4448, 0.2251], [-0.0829, -0.4632, 0.1937], [-0.068, -0.3059, 0.0081], [0.2289, -0.2957, 0.0904], [0.2017, -0.4111, -0.1259], [0.1068, -0.2752, -0.1871], [0.3053, -0.1528, -0.1204], [0.0658, -0.0837, -0.03], [0.1981, -0.1156, 0.2285], [0.0861, 0.0804, 0.2961], [-0.1436, 0.183, 0.2686], [-0.2932, 0.3234, 0.1308], [-0.148, 0.4471, -0.2673], [-0.324, 0.4608, -0.2873], [-0.2446, 0.3033, -0.3084], [-0.0437, 0.2528, -0.2096], [0.1058, 0.1176, -0.0727]],
 "relaxed_positions": [[0.0113, -0.418, 0.1666], [0.0206, -0.3321, 0.0652], [0.1482, -0.2656, 0.0233], [0.1879, -0.3034, -0.1187], [0.3092, -0.2422, -0.156], [0.1406, -0.1192, 0.0285], [0.1392, -0.0616, 0.1555], [0.0761, 0.0511, 0.1925], [-0.0093, 0.135, 0.1078], [-0.122, 0.1975, 0.1636], [-0.2063, 0.2762, 0.0875], [-0.18, 0.2959, -0.0484], [-0.2688, 0.3745, -0.115], [-0.2437, 0.3968, -0.2522], [-0.0679, 0.2372, -0.1057], [0.0163, 0.158, -0.0274], [0.0982, -0.4448, 0.2251], [-0.0829, -0.4632, 0.1937], [-0.068, -0.3059, 0.0081], [0.2289, -0.2957, 0.0904], [0.2017, -0.4111, -0.1259], [0.1068, -0.2752, -0.1871], [0.3053, -0.1528, -0.1204], [0.0658, -0.0837, -0.03], [0.1981, -0.1156, 0.2285], [0.0861, 0.0804, 0.2961], [-0.1436, 0.183, 0.2686], [-0.2932, 0.3234, 0.1308], [-0.148, 0.4471, -0.2673], [-0.324, 0.4608, -0.2873], [-0.2446, 0.3033, -0.3084], [-0.0437, 0.2528, -0.2096], [0.1058, 0.1176, -0.0727]],
 "forces": [[-12.0, 28.0, -25.0], [-8.0, -1.0, -20.0], [-6.0, -3.0, 3.0], [2.0, -9.0, -5.0], [7.0, -23.0, -13.0], [51.0, -19.0, 11.0], [-6.0, 3.0, 9.0], [-69.0, 15.0, 131.0], [960.0, -236.0, -1252.0], [90.0, 18.0, -294.0], [36.0, -13.0, -30.0], [205.0, -185.0, 156.0], [24.0, -20.0, -10.0], [8.0, 32.0, -38.0], [1308.0, -877.0, 140.0], [-5502.0, 2589.0, 2772.0], [22.0, -10.0, 18.0], [-15.0, -14.0, 5.0], [16.0, -5.0, 16.0], [3.0, 6.0, 3.0], [1.0, -3.0, 6.0], [-6.0, 6.0, -5.0], [-5.0, 25.0, 11.0], [-39.0, 2.0, -10.0], [6.0, -5.0, 2.0], [14.0, -19.0, 27.0], [43.0, -27.0, -18.0], [-15.0, 12.0, 12.0], [-4.0, -5.0, 5.0], [-7.0, -2.0, 2.0], [0.0, -10.0, 2.0], [-106.0, 96.0, -92.0], [3004.0, -1344.0, -1517.0]],
 "work": [[0.0], [0.0], [0.0], [0.0], [0.0], [0.0], [0.0], [0.0], [0.0], [0.0], [0.0], [0.0], [0.0], [0.0], [0.0], [28.7], [0.0], [0.0], [0.0], [0.0], [0.0], [0.0], [0.0], [0.0], [0.0], [0.0], [0.0], [0.0], [0.0], [0.0], [0.0], [0.0], [0.0]]}

Sum of the work: 28.7 kJ/mol. Energy above the relaxed shape: 27.7 kJ/mol

**N#C[C@@H]1NC(=O)[C@H]1O**

{"atoms": ["N", "C", "C", "N", "C", "O", "C", "O", "H", "H", "H", "H"],
 "positions": [[0.0159, 0.1046, -0.2926], [0.0037, 0.0881, -0.1784], [-0.0573, 0.0412, -0.0609], [-0.0057, 0.1214, 0.0509], [0.0453, 0.0178, 0.1262], [0.0982, 0.0145, 0.2321], [0.0262, -0.0732, 0.0157], [-0.0433, -0.1926, 0.0398], [-0.1491, 0.009, -0.052], [-0.0476, 0.2096, 0.0748], [0.1267, -0.1025, -0.0537], [-0.0031, -0.2349, 0.1125]],
 "relaxed_positions": [[0.0188, 0.1121, -0.2957], [-0.0137, 0.0778, -0.1903], [-0.0546, 0.034, -0.0568], [-0.0112, 0.121, 0.0523], [0.0538, 0.0227, 0.1225], [0.1042, 0.0178, 0.231], [0.0303, -0.0786, 0.0085], [-0.046, -0.1908, 0.0414], [-0.1606, 0.0096, -0.0557], [-0.0397, 0.2141, 0.0777], [0.1204, -0.1028, -0.048], [-0.0019, -0.2368, 0.1131]],
 "forces": [[690.0, 410.0, 99.0], [-1338.0, -531.0, -2660.0], [6272.0, -41.0, 3273.0], [-1342.0, 1006.0, 422.0], [522.0, 2227.0, -47.0], [184.0, -391.0, 1292.0], [2125.0, -3647.0, -4440.0], [-925.0, 1188.0, -1228.0], [-4981.0, -821.0, -486.0], [302.0, 237.0, 472.0], [-2186.0, 1085.0, 2032.0], [678.0, -722.0, 1272.0]],
 "work": [[2.4], [30.2], [15.3], [3.8], [7.8], [-0.8], [30.2], [1.3], [29.3], [2.4], [12.5], [1.5]]}

Sum of the work: 135.9 kJ/mol. Energy above the relaxed shape: 140.2 kJ/mol

**COC(=N)Cc1ccc(C(F)(F)F)cc1**

{"atoms": ["C", "O", "C", "N", "C", "C", "C", "C", "C", "C", "F", "F", "F", "C", "C", "H", "H", "H", "H", "H", "H", "H", "H", "H", "H"],
 "positions": [[-0.1492, -0.4067, -0.1572], [-0.0363, -0.3194, -0.1606], [-0.0504, -0.2048, -0.0918], [-0.1576, -0.1775, -0.0299], [0.0765, -0.1233, -0.1026], [0.07, 0.0065, -0.0278], [0.1064, 0.0127, 0.1066], [0.0958, 0.1313, 0.178], [0.048, 0.2454, 0.1146], [0.0401, 0.3751, 0.1896], [0.0218, 0.356, 0.3207], [-0.0604, 0.4519, 0.1459], [0.1524, 0.447, 0.1761], [0.0114, 0.2412, -0.0194], [0.0223, 0.122, -0.0898], [-0.1205, -0.4937, -0.215], [-0.2361, -0.3581, -0.2009], [-0.1727, -0.4342, -0.0546], [-0.1492, -0.0874, 0.0161], [0.0956, -0.1062, -0.2086], [0.1584, -0.1851, -0.0657], [0.143, -0.0763, 0.156], [0.1238, 0.135, 0.2822], [-0.0261, 0.3301, -0.068], [-0.0098, 0.118, -0.2043]],
 "relaxed_positions": [[-0.1492, -0.4067, -0.1572], [-0.0363, -0.3194, -0.1606], [-0.0504, -0.2048, -0.0918], [-0.1576, -0.1775, -0.0299], [0.0765, -0.1233, -0.1026], [0.07, 0.0065, -0.0278], [0.1064, 0.0127, 0.1066], [0.0958, 0.1313, 0.178], [0.048, 0.2454, 0.1146], [0.0401, 0.3751, 0.1896], [0.0218, 0.356, 0.3207], [-0.0604, 0.4519, 0.1459], [0.1524, 0.447, 0.1761], [0.0114, 0.2412, -0.0194], [0.0223, 0.122, -0.0898], [-0.1205, -0.4937, -0.215], [-0.2361, -0.3581, -0.2009], [-0.1727, -0.4342, -0.0546], [-0.1492, -0.0874, 0.0161], [0.0956, -0.1062, -0.2086], [0.1584, -0.1851, -0.0657], [0.143, -0.0763, 0.156], [0.1238, 0.135, 0.2822], [-0.0261, 0.3301, -0.068], [-0.0069, 0.1184, -0.1939]],
 "forces": [[3.0, 13.0, 25.0], [11.0, 1.0, 2.0], [-59.0, -10.0, 31.0], [50.0, -14.0, -23.0], [20.0, -28.0, -10.0], [-31.0, -20.0, -90.0], [5.0, 8.0, -4.0], [-1.0, -1.0, 13.0], [9.0, 1.0, 19.0], [-39.0, -1.0, -17.0], [5.0, -1.0, -5.0], [20.0, -13.0, 9.0], [14.0, 1.0, -1.0], [-44.0, 31.0, -120.0], [-670.0, -74.0, -2388.0], [9.0, -10.0, -13.0], [-13.0, 10.0, -11.0], [4.0, -5.0, -6.0], [-13.0, 12.0, 3.0], [1.0, 11.0, 6.0], [-9.0, 7.0, -3.0], [-5.0, -1.0, -5.0], [2.0, 4.0, -1.0], [6.0, -10.0, 10.0], [723.0, 86.0, 2581.0]],
 "work": [[0.0], [0.0], [0.0], [0.0], [0.0], [0.0], [0.0], [0.0], [0.0], [0.0], [0.0], [0.0], [0.0], [0.0], [0.0], [0.0], [0.0], [0.0], [0.0], [0.0], [0.0], [0.0], [0.0], [0.0], [14.5]]}

Sum of the work: 14.5 kJ/mol. Energy above the relaxed shape: 16.1 kJ/mol